## Calculated bond dissociation enthalpy by substituent (isolated molecules, 298.15 K, from a machine-learned potential, ±0.03 eV)

| substituent | molecule | product | bond dissociation enthalpy (eV) |
| --- | --- | --- | --- |
| dimethylamino | CN(C)COC(=O)C(N)Cc1ccccc1 | CN(C)CO[C]=O + N[CH]Cc1ccccc1 | 3.703 |
| methoxy | COCOC(=O)C(N)Cc1ccccc1 | COCO[C]=O + N[CH]Cc1ccccc1 | 3.715 |
| methylthio | CSCOC(=O)C(N)Cc1ccccc1 | CSCO[C]=O + N[CH]Cc1ccccc1 | 3.750 |
| methyl | CCOC(=O)C(N)Cc1ccccc1 | CCO[C]=O + N[CH]Cc1ccccc1 | 3.753 |
| H | COC(=O)C(N)Cc1ccccc1 | CO[C]=O + N[CH]Cc1ccccc1 | 3.762 |
| cyclopropyl | NC(Cc1ccccc1)C(=O)OCC1CC1 | N[CH]Cc1ccccc1 + O=[C]OCC1CC1 | 3.769 |
| mercapto | NC(Cc1ccccc1)C(=O)OCS | N[CH]Cc1ccccc1 + O=[C]OCS | 3.771 |
| tert-butyl | CC(C)(C)COC(=O)C(N)Cc1ccccc1 | CC(C)(C)CO[C]=O + N[CH]Cc1ccccc1 | 3.774 |
| ethyl | CCCOC(=O)C(N)Cc1ccccc1 | CCCO[C]=O + N[CH]Cc1ccccc1 | 3.777 |
| ethynyl | C#CCOC(=O)C(N)Cc1ccccc1 | C#CCO[C]=O + N[CH]Cc1ccccc1 | 3.796 |
| cyano | N#CCOC(=O)C(N)Cc1ccccc1 | N#CCO[C]=O + N[CH]Cc1ccccc1 | 3.856 |
| carbamoyl | NC(=O)COC(=O)C(N)Cc1ccccc1 | NC(=O)CO[C]=O + N[CH]Cc1ccccc1 | 3.863 |

| substituent | molecule | product | bond dissociation enthalpy (eV) |
| --- | --- | --- | --- |
| acetyl | CC(=O)c1cccc(S(=O)(=O)NCCO)c1 | CC(=O)c1cc[c]c(S(=O)(=O)NCCO)c1 + [H] | 4.926 |
| methoxycarbonyl | COC(=O)c1cccc(S(=O)(=O)NCCO)c1 | COC(=O)c1cc[c]c(S(=O)(=O)NCCO)c1 + [H] | 4.962 |
| carboxy | O=C(O)c1cccc(S(=O)(=O)NCCO)c1 | O=C(O)c1cc[c]c(S(=O)(=O)NCCO)c1 + [H] | 4.965 |
| formyl | O=Cc1cccc(S(=O)(=O)NCCO)c1 | O=Cc1cc[c]c(S(=O)(=O)NCCO)c1 + [H] | 4.966 |
| isopropyl | CC(C)c1cccc(S(=O)(=O)NCCO)c1 | CC(C)c1cc[c]c(S(=O)(=O)NCCO)c1 + [H] | 4.972 |
| cyclopropyl | O=S(=O)(NCCO)c1cccc(C2CC2)c1 | O=S(=O)(NCCO)c1[c]ccc(C2CC2)c1 + [H] | 4.975 |
| ethynyl | C#Cc1cccc(S(=O)(=O)NCCO)c1 | C#Cc1cc[c]c(S(=O)(=O)NCCO)c1 + [H] | 4.976 |
| tert-butyl | CC(C)(C)c1cccc(S(=O)(=O)NCCO)c1 | CC(C)(C)c1cc[c]c(S(=O)(=O)NCCO)c1 + [H] | 4.986 |
| aminomethyl | NCc1cccc(S(=O)(=O)NCCO)c1 | NCc1cc[c]c(S(=O)(=O)NCCO)c1 + [H] | 4.988 |
| ethyl | CCc1cccc(S(=O)(=O)NCCO)c1 | CCc1cc[c]c(S(=O)(=O)NCCO)c1 + [H] | 4.993 |
| hydroxy | O=S(=O)(NCCO)c1cccc(O)c1 | O=S(=O)(NCCO)c1[c]ccc(O)c1 + [H] | 5.018 |
| amino | Nc1cccc(S(=O)(=O)NCCO)c1 | Nc1cc[c]c(S(=O)(=O)NCCO)c1 + [H] | 5.019 |

| substituent | molecule | product | bond dissociation enthalpy (eV) |
| --- | --- | --- | --- |
| 4-methoxyphenyl | C#CCCSSCc1ccc(OC)cc1 | C#CCCS[S] + [CH2]c1ccc(OC)cc1 | 2.161 |
| trifluoromethoxy | C#CCCSSCOC(F)(F)F | C#CCCS[S] + [CH2]OC(F)(F)F | 2.519 |
| H | C#CCCSSC | C#CCCS[S] + [CH3] | 2.562 |
| difluoromethyl | C#CCCSSCC(F)F | C#CCCS[S] + [CH2]C(F)F | 2.582 |
| chloromethyl | C#CCCSSCCCl | C#CCCS[S] + [CH2]CCl | 2.586 |
| carboxymethyl | C#CCCSSCCC(=O)O | C#CCCS[S] + [CH2]CC(=O)O | 2.600 |
| propargyl | C#CCCSSCCC#C | C#CC[CH2] + C#CCCS[S] | 2.636 |